Bond dissociation enthalpy by substituent (calculated, isolated molecules, 298.15 K, ±2 kJ/mol):

substituent,molecule,product,bond dissociation enthalpy (kJ/mol)
trimethylsilyl,C[Si](C)(C)C1C=CC=CC1=O,C[Si](C)(C)C1C=CC=[C]C1=O + [H],475.0
tert-butyl,CC(C)(C)C1C=CC=CC1=O,CC(C)(C)C1C=CC=[C]C1=O + [H],475.3
trifluoromethoxy,O=C1C=CC=CC1OC(F)(F)F,O=C1[C]=CC=CC1OC(F)(F)F + [H],477.3
2-furyl,O=C1C=CC=CC1c1ccco1,O=C1[C]=CC=CC1c1ccco1 + [H],476.2
4-pyridyl,O=C1C=CC=CC1c1ccncc1,O=C1[C]=CC=CC1c1ccncc1 + [H],476.0
phenyl,O=C1C=CC=CC1c1ccccc1,O=C1[C]=CC=CC1c1ccccc1 + [H],475.1
hydroxymethyl,O=C1C=CC=CC1CO,O=C1[C]=CC=CC1CO + [H],477.6
4-aminophenyl,Nc1ccc(C2C=CC=CC2=O)cc1,Nc1ccc(C2C=CC=[C]C2=O)cc1 + [H],474.5
2-hydroxyethyl,O=C1C=CC=CC1CCO,O=C1[C]=CC=CC1CCO + [H],476.7
methoxy,COC1C=CC=CC1=O,COC1C=CC=[C]C1=O + [H],473.4
4-fluorophenyl,O=C1C=CC=CC1c1ccc(F)cc1,O=C1[C]=CC=CC1c1ccc(F)cc1 + [H],475.5
methylthio,CSC1C=CC=CC1=O,CSC1C=CC=[C]C1=O + [H],476.3
carbamoyl,NC(=O)C1C=CC=CC1=O,NC(=O)C1C=CC=[C]C1=O + [H],478.5
4-nitrophenyl,O=C1C=CC=CC1c1ccc([N+](=O)[O-])cc1,O=C1[C]=CC=CC1c1ccc([N+](=O)[O-])cc1 + [H],476.5
chloromethyl,O=C1C=CC=CC1CCl,O=C1[C]=CC=CC1CCl + [H],476.9
4-cyanophenyl,N#Cc1ccc(C2C=CC=CC2=O)cc1,N#Cc1ccc(C2C=CC=[C]C2=O)cc1 + [H],476.3
dihydroxyboryl,O=C1C=CC=CC1B(O)O,O=C1[C]=CC=CC1B(O)O + [H],477.7
propargyl,C#CCC1C=CC=CC1=O,C#CCC1C=CC=[C]C1=O + [H],476.9
acetoxy,CC(=O)OC1C=CC=CC1=O,CC(=O)OC1C=CC=[C]C1=O + [H],475.9
amino,NC1C=CC=CC1=O,NC1C=CC=[C]C1=O + [H],473.0
isopropenyl,C=C(C)C1C=CC=CC1=O,C=C(C)C1C=CC=[C]C1=O + [H],473.0
cyclopropyl,O=C1C=CC=CC1C1CC1,O=C1[C]=CC=CC1C1CC1 + [H],475.4
mercapto,O=C1C=CC=CC1S,O=C1[C]=CC=CC1S + [H],477.2
dimethylamino,CN(C)C1C=CC=CC1=O,CN(C)C1C=CC=[C]C1=O + [H],473.0
fluoromethyl,O=C1C=CC=CC1CF,O=C1[C]=CC=CC1CF + [H],477.5
ethynyl,C#CC1C=CC=CC1=O,C#CC1C=CC=[C]C1=O + [H],476.8
4-methoxyphenyl,COc1ccc(C2C=CC=CC2=O)cc1,COc1ccc(C2C=CC=[C]C2=O)cc1 + [H],474.8
ethyl,CCC1C=CC=CC1=O,CCC1C=CC=[C]C1=O + [H],475.9
isopropyl,CC(C)C1C=CC=CC1=O,CC(C)C1C=CC=[C]C1=O + [H],475.9
2-thienyl,O=C1C=CC=CC1c1cccs1,O=C1[C]=CC=CC1c1cccs1 + [H],475.3
difluoromethyl,O=C1C=CC=CC1C(F)F,O=C1[C]=CC=CC1C(F)F + [H],478.7
carboxy,O=C(O)C1C=CC=CC1=O,O=C(O)C1C=CC=[C]C1=O + [H],480.2
acetamido,CC(=O)NC1C=CC=CC1=O,CC(=O)NC1C=CC=[C]C1=O + [H],477.5
chloro,O=C1C=CC=CC1Cl,O=C1[C]=CC=CC1Cl + [H],478.3
methoxymethyl,COCC1C=CC=CC1=O,COCC1C=CC=[C]C1=O + [H],476.8
phenoxy,O=C1C=CC=CC1Oc1ccccc1,O=C1[C]=CC=CC1Oc1ccccc1 + [H],475.0
formyl,O=CC1C=CC=CC1=O,O=CC1C=CC=[C]C1=O + [H],478.1
4-chlorophenyl,O=C1C=CC=CC1c1ccc(Cl)cc1,O=C1[C]=CC=CC1c1ccc(Cl)cc1 + [H],475.7
cyanomethyl,N#CCC1C=CC=CC1=O,N#CCC1C=CC=[C]C1=O + [H],477.8
cyclobutyl,O=C1C=CC=CC1C1CCC1,O=C1[C]=CC=CC1C1CCC1 + [H],475.3

substituent,molecule,product,bond dissociation enthalpy (kJ/mol)
cyano,CC(C)(C)CC(N)CC#N,CC(C)(C)CC(N)[CH]C#N + [H],391.4
aminomethyl,CC(C)(C)CC(N)CCN,CC(C)(C)CC(N)[CH]CN + [H],413.2
ethyl,CCCC(N)CC(C)(C)C,CC[CH]C(N)CC(C)(C)C + [H],414.6
fluoro,CC(C)(C)CC(N)CF,CC(C)(C)CC(N)[CH]F + [H],419.4
formyl,CC(C)(C)CC(N)CC=O,CC(C)(C)CC(N)[CH]C=O + [H],381.9
benzyl,CC(C)(C)CC(N)CCc1ccccc1,CC(C)(C)CC(N)[CH]Cc1ccccc1 + [H],417.8
H,CC(N)CC(C)(C)C,[CH2]C(N)CC(C)(C)C + [H],425.3
nitro,CC(C)(C)CC(N)C[N+](=O)[O-],CC(C)(C)CC(N)[CH][N+](=O)[O-] + [H],409.7
hydroxy,CC(C)(C)CC(N)CO,CC(C)(C)CC(N)[CH]O + [H],392.0
ethynyl,C#CCC(N)CC(C)(C)C,C#C[CH]C(N)CC(C)(C)C + [H],376.5
acetamido,CC(=O)NCC(N)CC(C)(C)C,CC(=O)N[CH]C(N)CC(C)(C)C + [H],390.7
trifluoromethyl,CC(C)(C)CC(N)CC(F)(F)F,CC(C)(C)CC(N)[CH]C(F)(F)F + [H],420.9
dimethylamino,CN(C)CC(N)CC(C)(C)C,CN(C)[CH]C(N)CC(C)(C)C + [H],388.3
methylsulfonyl,CC(C)(C)CC(N)CS(C)(=O)=O,CC(C)(C)CC(N)[CH]S(C)(=O)=O + [H],418.4
bromo,CC(C)(C)CC(N)CBr,CC(C)(C)CC(N)[CH]Br + [H],413.3
methyl,CCC(N)CC(C)(C)C,C[CH]C(N)CC(C)(C)C + [H],413.9
chloro,CC(C)(C)CC(N)CCl,CC(C)(C)CC(N)[CH]Cl + [H],410.5
phenyl,CC(C)(C)CC(N)Cc1ccccc1,CC(C)(C)CC(N)[CH]c1ccccc1 + [H],379.2
cyclopropyl,CC(C)(C)CC(N)CC1CC1,CC(C)(C)CC(N)[CH]C1CC1 + [H],409.8
mercapto,CC(C)(C)CC(N)CS,CC(C)(C)CC(N)[CH]S + [H],391.3
carbamoyl,CC(C)(C)CC(N)CC(N)=O,CC(C)(C)CC(N)[CH]C(N)=O + [H],401.6
tert-butyl,CC(C)(C)CC(N)CC(C)(C)C,CC(C)(C)[CH]C(N)CC(C)(C)C + [H],410.8
carboxy,CC(C)(C)CC(N)CC(=O)O,CC(C)(C)CC(N)[CH]C(=O)O + [H],403.4
acetyl,CC(=O)CC(N)CC(C)(C)C,CC(=O)[CH]C(N)CC(C)(C)C + [H],386.8
methylthio,CSCC(N)CC(C)(C)C,CS[CH]C(N)CC(C)(C)C + [H],391.6
acetoxy,CC(=O)OCC(N)CC(C)(C)C,CC(=O)O[CH]C(N)CC(C)(C)C + [H],410.6
isopropyl,CC(C)CC(N)CC(C)(C)C,CC(C)[CH]C(N)CC(C)(C)C + [H],413.5
amino,CC(C)(C)CC(N)CN,CC(C)(C)CC(N)[CH]N + [H],386.1
methoxy,COCC(N)CC(C)(C)C,CO[CH]C(N)CC(C)(C)C + [H],400.8
vinyl,C=CCC(N)CC(C)(C)C,C=C[CH]C(N)CC(C)(C)C + [H],360.6
hydroxymethyl,CC(C)(C)CC(N)CCO,CC(C)(C)CC(N)[CH]CO + [H],418.5
methoxycarbonyl,COC(=O)CC(N)CC(C)(C)C,COC(=O)[CH]C(N)CC(C)(C)C + [H],393.8

substituent,molecule,product,bond dissociation enthalpy (kJ/mol)
hydroxy,OCNCC(F)(F)F,[CH2]O + [NH]CC(F)(F)F,360.4
acetoxy,CC(=O)OCNCC(F)(F)F,[CH2]OC(C)=O + [NH]CC(F)(F)F,373.0
benzyl,FC(F)(F)CNCCc1ccccc1,[NH]CC(F)(F)F + [CH2]Cc1ccccc1,358.8
fluoro,FCNCC(F)(F)F,[CH2]F + [NH]CC(F)(F)F,388.6
trifluoromethyl,FC(F)(F)CNCC(F)(F)F,[CH2]C(F)(F)F + [NH]CC(F)(F)F,357.6
methylthio,CSCNCC(F)(F)F,[CH2]SC + [NH]CC(F)(F)F,325.8
formyl,O=CCNCC(F)(F)F,[CH2]C=O + [NH]CC(F)(F)F,320.7
cyano,N#CCNCC(F)(F)F,[CH2]C#N + [NH]CC(F)(F)F,313.6
nitro,O=[N+]([O-])CNCC(F)(F)F,[CH2][N+](=O)[O-] + [NH]CC(F)(F)F,366.4
tert-butyl,CC(C)(C)CNCC(F)(F)F,[CH2]C(C)(C)C + [NH]CC(F)(F)F,355.9
carboxy,O=C(O)CNCC(F)(F)F,[CH2]C(=O)O + [NH]CC(F)(F)F,334.6
methoxycarbonyl,COC(=O)CNCC(F)(F)F,[CH2]C(=O)OC + [NH]CC(F)(F)F,335.7
ethyl,CCCNCC(F)(F)F,[CH2]CC + [NH]CC(F)(F)F,352.6
phenyl,FC(F)(F)CNCc1ccccc1,[NH]CC(F)(F)F + [CH2]c1ccccc1,302.8
H,CNCC(F)(F)F,[CH3] + [NH]CC(F)(F)F,347.3
dimethylamino,CN(C)CNCC(F)(F)F,[CH2]N(C)C + [NH]CC(F)(F)F,330.9
acetamido,CC(=O)NCNCC(F)(F)F,[CH2]NC(C)=O + [NH]CC(F)(F)F,340.7
methoxy,COCNCC(F)(F)F,[CH2]OC + [NH]CC(F)(F)F,358.8
cyclopropyl,FC(F)(F)CNCC1CC1,[NH]CC(F)(F)F + [CH2]C1CC1,343.7
mercapto,FC(F)(F)CNCS,[NH]CC(F)(F)F + [CH2]S,331.1
aminomethyl,NCCNCC(F)(F)F,[CH2]CN + [NH]CC(F)(F)F,359.7
amino,NCNCC(F)(F)F,[CH2]N + [NH]CC(F)(F)F,334.6
chloro,FC(F)(F)CNCCl,[NH]CC(F)(F)F + [CH2]Cl,363.1
acetyl,CC(=O)CNCC(F)(F)F,[CH2]C(C)=O + [NH]CC(F)(F)F,329.2
bromo,FC(F)(F)CNCBr,[NH]CC(F)(F)F + [CH2]Br,369.0
methyl,CCNCC(F)(F)F,[CH2]C + [NH]CC(F)(F)F,351.6
vinyl,C=CCNCC(F)(F)F,[CH2]C=C + [NH]CC(F)(F)F,291.7
ethynyl,C#CCNCC(F)(F)F,C#C[CH2] + [NH]CC(F)(F)F,301.1
hydroxymethyl,OCCNCC(F)(F)F,[CH2]CO + [NH]CC(F)(F)F,361.4
isopropyl,CC(C)CNCC(F)(F)F,[CH2]C(C)C + [NH]CC(F)(F)F,353.6
methylsulfonyl,CS(=O)(=O)CNCC(F)(F)F,[CH2]S(C)(=O)=O + [NH]CC(F)(F)F,362.8
carbamoyl,NC(=O)CNCC(F)(F)F,[CH2]C(N)=O + [NH]CC(F)(F)F,344.7